Computed tautomers (isolated molecules, 298.15 K, ±2 kJ/mol):

tautomer A: tautomer B, ΔH (A to B) (kJ/mol), ΔG (A to B) (kJ/mol)
CON1CCOC(C(N)=O)C1: CON1CCOC(=C(N)O)C1, 107, 106
CON1CCOC(C(N)=O)C1: CON1CCOC(C(=N)O)C1, 57, 58
CC(=O)OCP(C)(C)=O: C=C(O)OCP(C)(C)=O, 97, 104